Proton affinities (calculated, gas phase, 298.15 K, machine-learned potential, ±2 kJ/mol):

O=P(O)(O)OP(=O)(O)OCF:

| ion formed | atom | proton affinity (kJ/mol) |
| --- | --- | --- |
| O=P(O)(OCF)OP(O)(O)=[OH+] | O | 850 |
| O=P(O)(O)OP(O)(=[OH+])OCF | O | 843 |
| O=P(O)(O)[OH+]P(=O)(O)OCF | O | 695 |

CC(=O)NC1CC(C(F)(F)F)CCC1=O:

| ion formed | atom | proton affinity (kJ/mol) |
| --- | --- | --- |
| CC(=[OH+])NC1CC(C(F)(F)F)CCC1=O | O | 889 |

COCC1C=C(c2ccncc2)C1:

| ion formed | atom | proton affinity (kJ/mol) |
| --- | --- | --- |
| COCC1C=C(c2cc[nH+]cc2)C1 | N | 966 |
| C[OH+]CC1C=C(c2ccncc2)C1 | O | 830 |